## Electron affinities of radicals, calculated (gas phase, 298.15 K, ±0.6 kcal/mol)

radical	anion	electron affinity (kcal/mol)
COC1=C[N]c2cc(C(=O)O)ccc21	COc1c[n-]c2cc(C(=O)O)ccc12	57.4
COc1c[nH]c2cc(C([O])=O)ccc12	COc1c[nH]c2cc(C(=O)[O-])ccc12	80.1
[C]#CCCCCCC(F)(F)F	[C-]#CCCCCCC(F)(F)F	71.6
CN(CB([O])O)C(=O)Cc1ccc(Cl)cc1	CN(CB([O-])O)C(=O)Cc1ccc(Cl)cc1	82.5
CN(CB(O)O)C(=O)[CH]c1ccc(Cl)cc1	CN(CB(O)O)C(=O)[CH-]c1ccc(Cl)cc1	55.3